## Bond dissociation enthalpy by substituent (calculated, gas phase, 298.15 K, ±0.5 kcal/mol)

substituent: molecule | product | bond dissociation enthalpy (kcal/mol)
methoxycarbonyl: COC(=O)CNC(=O)NCS(C)(=O)=O | COC(=O)C[N]C(=O)NCS(C)(=O)=O + [H] | 104.2
cyano: CS(=O)(=O)CNC(=O)NCC#N | CS(=O)(=O)CNC(=O)[N]CC#N + [H] | 105.1
methyl: CCNC(=O)NCS(C)(=O)=O | CC[N]C(=O)NCS(C)(=O)=O + [H] | 104.0
dimethylamino: CN(C)CNC(=O)NCS(C)(=O)=O | CN(C)C[N]C(=O)NCS(C)(=O)=O + [H] | 108.0
methoxy: COCNC(=O)NCS(C)(=O)=O | COC[N]C(=O)NCS(C)(=O)=O + [H] | 106.6
cyclopropyl: CS(=O)(=O)CNC(=O)NCC1CC1 | CS(=O)(=O)CNC(=O)[N]CC1CC1 + [H] | 104.5
ethyl: CCCNC(=O)NCS(C)(=O)=O | CCC[N]C(=O)NCS(C)(=O)=O + [H] | 103.3
vinyl: C=CCNC(=O)NCS(C)(=O)=O | C=CC[N]C(=O)NCS(C)(=O)=O + [H] | 104.4

methyl: CCC(=O)Cc1ccco1 | CCC(=O)[CH]c1ccco1 + [H] | 81.2
trifluoromethyl: O=C(Cc1ccco1)CC(F)(F)F | O=C([CH]c1ccco1)CC(F)(F)F + [H] | 78.4
dimethylphosphino: CP(C)CC(=O)Cc1ccco1 | CP(C)CC(=O)[CH]c1ccco1 + [H] | 79.3
H: CC(=O)Cc1ccco1 (2-(2-oxopropyl)furan) | CC(=O)[CH]c1ccco1 + [H] | 78.9
4-pyridyl: O=C(Cc1ccncc1)Cc1ccco1 | O=C([CH]c1ccco1)Cc1ccncc1 + [H] | 79.3
phenoxy: O=C(COc1ccccc1)Cc1ccco1 | O=C([CH]c1ccco1)COc1ccccc1 + [H] | 78.5
hydroxymethyl: O=C(CCO)Cc1ccco1 | O=C([CH]c1ccco1)CCO + [H] | 81.5

ethynyl: C#CC(O)C(=O)OCC(=O)O | C#CC([O])C(=O)OCC(=O)O + [H] | 111.0
chloro: O=C(O)COC(=O)C(O)Cl | [O]C(Cl)C(=O)OCC(=O)O + [H] | 112.0
mercapto: O=C(O)COC(=O)C(O)S | [O]C(S)C(=O)OCC(=O)O + [H] | 106.9
cyclopropyl: O=C(O)COC(=O)C(O)C1CC1 | [O]C(C(=O)OCC(=O)O)C1CC1 + [H] | 110.7
dimethylamino: CN(C)C(O)C(=O)OCC(=O)O | CN(C)C([O])C(=O)OCC(=O)O + [H] | 111.5
carbamoyl: NC(=O)C(O)C(=O)OCC(=O)O | NC(=O)C([O])C(=O)OCC(=O)O + [H] | 111.9
hydroxymethyl: O=C(O)COC(=O)C(O)CO | [O]C(CO)C(=O)OCC(=O)O + [H] | 108.6
bromo: O=C(O)COC(=O)C(O)Br | [O]C(Br)C(=O)OCC(=O)O + [H] | 111.8